## Geometry and vibrations (calculated, isolated molecules, Å, at the energy minimum)

### CO[SiH2]C[SiH3], C2H10OSi2

Vibrational wavenumbers, cm⁻¹: 37, 75, 100, 114, 136, 196, 306, 481, 567, 574, 697, 736, 773, 803, 811, 912, 964, 967, 974, 998, 1038, 1089, 1136, 1191, 1222, 1402, 1490, 1513, 1517, 2214, 2223, 2243, 2246, 2270, 3016, 3037, 3081, 3094, 3128
Zero-point energy: 295 kJ/mol
Entropy at 298.15 K (vibrations below 60 cm^-1 counted as 60): 389.1 J/(mol K)
Rotational constants (GHz): 5.767, 1.547, 1.303

15
CO[SiH2]C[SiH3]
H -1.9833 -0.3325 -2.5791
H 1.5208 -0.3924 1.9873
H -1.3353 -0.0071 1.5540
H -2.3223 -1.6046 -1.3936
H -2.8248 0.0679 -1.0720
Si -0.4453 -0.7206 0.6090
H -0.6898 -2.1723 0.7723
O -0.7860 -0.2839 -0.9325
H 1.7218 1.6208 -1.0500
H 1.9684 -0.9843 0.3950
C -2.0471 -0.5549 -1.5172
H 0.9081 2.4404 1.0560
C 1.3221 -0.2758 0.9181
H 3.1888 1.7419 0.8406
Si 1.8038 1.4574 0.4120

### NNc1ccc(NS(=O)(=O)c2ccccc2)c([N+](=O)[O-])c1, C12H12N4O4S

Vibrational wavenumbers, cm⁻¹: 17, 27, 44, 60, 72, 102, 117, 155, 160, 186, 190, 234, 273, 286, 317, 345, 367, 385, 407, 412, 419, 431, 475, 482, 519, 551, 566, 585, 609, 621, 651, 685, 700, 704, 717, 748, 769, 772, 826, 841, 856, 863, 879, 904, 927, 948, 982, 990, 996, 1015, 1015, 1046, 1092, 1099, 1118, 1155, 1177, 1183, 1197, 1211, 1242, 1290, 1309, 1325, 1326, 1344, 1347, 1373, 1398, 1438, 1449, 1481, 1515, 1516, 1543, 1585, 1627, 1631, 1636, 1676, 1694, 3182, 3188, 3198, 3205, 3213, 3216, 3224, 3234, 3454, 3526, 3567, 3609
Zero-point energy: 646 kJ/mol
Entropy at 298.15 K (vibrations below 60 cm^-1 counted as 60): 575.6 J/(mol K)
Rotational constants (GHz): 0.427, 0.246, 0.216

33
NNc1ccc(NS(=O)(=O)c2ccccc2)c([N+](=O)[O-])c1
N 2.2505 -0.2443 1.1218
C -0.1555 0.3153 1.3859
S 2.8317 -0.8621 -0.3060
N -3.3332 3.0517 0.6630
O 0.3651 -1.6773 2.4449
H -3.6507 2.8864 1.6080
C 1.3691 1.9397 0.5481
C -0.9309 -2.6495 -2.0603
H 2.0927 -0.9982 1.7809
H -1.8068 4.1755 0.0325
C -0.4920 -1.4035 -2.4949
C 0.9860 -2.8429 -0.6136
O 3.7389 -1.8877 0.0821
C 1.1558 0.6490 1.0450
H 2.3734 2.2103 0.2597
H 1.0468 0.1026 -2.3091
N -0.5027 -1.0212 1.8707
H -0.5365 -4.3374 -0.7905
O -1.6421 -1.4139 1.6850
H -1.8499 -3.0623 -2.4510
H -2.1983 0.8833 1.5571
H -1.0632 -0.8518 -3.2276
H 0.5320 3.8325 0.0372
N -1.9844 3.4441 0.6995
C -1.2136 1.2116 1.2667
C 0.6840 -0.8625 -1.9870
C 0.3321 2.8381 0.4143
C -0.1930 -3.3694 -1.1244
C 1.4108 -1.5900 -1.0500
H -3.4430 2.1918 0.1345
C -0.9779 2.4908 0.7817
O 3.2314 0.2397 -1.1158
H 1.5732 -3.3883 0.1115

### N[C@H](C=O)/C=C\F, C4H6FNO

Vibrational wavenumbers, cm⁻¹: 39, 114, 178, 225, 259, 315, 430, 530, 621, 743, 790, 825, 866, 935, 997, 1007, 1126, 1156, 1228, 1241, 1317, 1375, 1403, 1421, 1637, 1719, 1783, 2960, 2983, 3204, 3236, 3514, 3618
Zero-point energy: 262 kJ/mol
Entropy at 298.15 K (vibrations below 60 cm^-1 counted as 60): 359.4 J/(mol K)
Rotational constants (GHz): 5.109, 1.500, 1.322

13
N[C@H](C=O)/C=C\F
F 2.4243 0.0726 0.9626
C 0.7739 0.1835 -0.6821
H 2.8529 0.6396 -0.9281
C 2.0340 0.3274 -0.2994
H -2.1591 -1.1099 -0.1291
H -0.9009 -2.1499 -0.3438
C -1.1563 0.9511 0.6415
C -0.3516 -0.2595 0.2071
H 0.0814 -0.6429 1.1411
H 0.5309 0.3963 -1.7133
N -1.2133 -1.2006 -0.4785
O -2.3596 0.9968 0.6029
H -0.5565 1.7957 1.0190

### Cc1cc(F)c(CCC[C@H]2C[C@H](F)O2)c2c1CCS2, C15H18F2OS

Vibrational wavenumbers, cm⁻¹: 21, 24, 46, 62, 77, 101, 114, 121, 141, 155, 181, 209, 242, 269, 284, 321, 325, 337, 391, 421, 434, 450, 483, 512, 546, 550, 565, 592, 632, 693, 707, 743, 785, 790, 823, 831, 857, 864, 900, 910, 925, 954, 986, 999, 1008, 1018, 1029, 1059, 1065, 1073, 1086, 1107, 1126, 1149, 1153, 1175, 1193, 1197, 1216, 1226, 1250, 1263, 1281, 1300, 1307, 1315, 1325, 1331, 1353, 1366, 1373, 1387, 1400, 1416, 1432, 1435, 1473, 1478, 1485, 1490, 1495, 1496, 1501, 1505, 1519, 1624, 1655, 3018, 3018, 3034, 3035, 3040, 3049, 3064, 3069, 3090, 3090, 3094, 3097, 3098, 3108, 3131, 3137, 3167, 3202
Zero-point energy: 796 kJ/mol
Entropy at 298.15 K (vibrations below 60 cm^-1 counted as 60): 579.9 J/(mol K)
Rotational constants (GHz): 0.472, 0.190, 0.174

37
Cc1cc(F)c(CCC[C@H]2C[C@H](F)O2)c2c1CCS2
C 1.0524 -1.4966 1.7927
H -4.5437 0.3136 -1.9748
C 0.6609 -2.2583 0.5228
H 2.7505 0.0090 3.3666
S 1.4541 -0.4857 -2.0751
C -2.4872 -0.2408 -1.7124
H 3.4061 2.3807 3.0099
F 1.7280 2.6367 4.8650
C -1.7424 -1.6418 0.0891
H -3.7859 -1.1401 -0.2345
H 0.3011 -3.2489 0.8011
C 1.6838 -0.1428 1.5011
H 2.2623 2.4874 1.6394
H 1.5411 -2.3973 -0.1090
H 2.5880 -0.2700 0.8970
C 2.0607 0.5950 2.7560
H 1.3917 0.8353 -4.0795
H -1.3117 0.6991 -4.1179
H 0.9965 0.4790 0.9215
F -2.0557 -2.3894 1.1660
C -1.1601 -0.1333 -2.1176
C -0.4033 -1.5602 -0.2744
H 0.6026 -0.7388 -4.3007
H -0.5243 1.7375 -2.9304
C -3.5825 0.4638 -2.4607
H -3.6588 0.0939 -3.4839
C 2.4353 2.0789 2.6316
C -2.7724 -1.0173 -0.5889
H 1.7543 -2.1074 2.3659
C -0.6412 0.7000 -3.2589
H -3.3933 1.5363 -2.5165
C 0.7180 0.1112 -3.6296
H 0.4779 2.9892 3.3685
C -0.1492 -0.7837 -1.4045
H 0.1696 -1.3539 2.4179
C 1.2861 2.3004 3.6042
O 0.8906 0.9592 3.5530

### C=CCCC(=O)[C@H](O)CN, C7H13NO2

Vibrational wavenumbers, cm⁻¹: 47, 49, 86, 102, 142, 144, 210, 267, 293, 309, 368, 406, 442, 484, 524, 603, 651, 725, 799, 842, 869, 934, 936, 951, 981, 1016, 1028, 1043, 1088, 1120, 1128, 1153, 1216, 1226, 1258, 1300, 1319, 1329, 1332, 1362, 1402, 1428, 1453, 1459, 1462, 1492, 1514, 1655, 1696, 1765, 2987, 3017, 3032, 3052, 3071, 3082, 3100, 3137, 3146, 3236, 3508, 3595, 3692
Zero-point energy: 521 kJ/mol
Entropy at 298.15 K (vibrations below 60 cm^-1 counted as 60): 444.6 J/(mol K)
Rotational constants (GHz): 2.635, 0.605, 0.545

23
C=CCCC(=O)[C@H](O)CN
C -0.2250 1.4752 1.5171
N -1.7847 -0.2434 2.2039
H -2.1190 1.0527 0.6029
C 1.1881 -0.9686 -1.2177
H -2.7505 -0.5176 2.3158
C -1.6890 1.0817 1.6048
H 2.1159 -0.4167 -1.3707
H -0.1399 2.3941 0.9220
C 0.1606 -0.0803 -0.5283
H -0.2301 -2.0812 -2.4865
H 0.8227 -1.6330 -4.6221
C 0.6746 -1.4823 -2.5252
H 2.1434 -0.6491 -3.7840
H -1.3765 -0.2125 3.1299
H 1.1098 1.1971 2.8476
H -0.0968 0.7807 -1.1510
O 1.6196 0.0087 1.3631
O 0.2756 1.6879 2.8125
H -0.7709 -0.6282 -0.3605
H -2.2041 1.8671 2.1660
C 0.6119 0.4096 0.8192
C 1.2408 -1.2414 -3.7064
H 1.4235 -1.8005 -0.5522

### O=NO[C@H]1CCCO1, C4H7NO3

Vibrational wavenumbers, cm⁻¹: 58, 99, 144, 183, 279, 366, 486, 599, 651, 760, 795, 873, 900, 943, 949, 983, 1008, 1058, 1137, 1160, 1209, 1228, 1266, 1324, 1349, 1358, 1389, 1407, 1488, 1506, 1539, 1709, 3058, 3074, 3081, 3114, 3119, 3137, 3149
Zero-point energy: 311 kJ/mol
Entropy at 298.15 K (vibrations below 60 cm^-1 counted as 60): 364.3 J/(mol K)
Rotational constants (GHz): 4.993, 1.281, 1.193

15
O=NO[C@H]1CCCO1
H -1.6612 -1.0112 -0.6767
N -0.1859 2.5230 1.4058
H 1.1506 -0.1325 -1.4712
H 0.6301 -2.3210 0.5645
O 0.1866 -0.4400 1.2519
H -1.5329 0.6122 1.1488
C -0.6521 0.4130 0.5433
O 0.3993 3.5268 1.2638
O -0.0010 1.6659 0.2844
H 1.9719 -1.1633 0.5106
C -0.8948 -0.2462 -0.7980
C 0.9055 -1.2908 0.3395
H 0.4260 -1.7215 -1.7469
H -1.2125 0.4633 -1.5561
C 0.4703 -0.8775 -1.0635